## Geometry of CN(C)c1nc(C#N)co1, C6H7N3O, computed (isolated molecules, Å, at the energy minimum)

17
C6H7N3O
C -2.0919 -0.1947 0.8674
H -2.5411 -0.4263 -0.0923
H -2.2739 0.8584 1.1027
C 0.0086 -0.4841 2.1255
H 0.0645 0.5276 2.5370
C 1.5578 0.3976 -1.6172
H -2.5620 -0.8097 1.6304
C 0.0587 -0.1033 -0.2201
H -0.5398 -1.1208 2.8157
N 1.3424 0.0912 -0.2752
O -0.5980 0.0696 -1.3971
H 1.0169 -0.8647 2.0017
N -0.6739 -0.5069 0.8439
C 0.3887 0.3889 -2.2922
N 3.8941 0.9176 -2.5828
C 2.8506 0.6827 -2.1403
H 0.0983 0.5767 -3.3073

Rotational constants (GHz): 3.689, 0.798, 0.665